Calculated conformers (isolated molecules, atoms numbered as in the SMILES, hydrogens last, from a machine-learned potential, ±0.1 kcal/mol)

CS[C@H](O[C@H](C)CC(C)(C)C)c1nnc(F)s1:

conformer	shape	energy above the lowest (kcal/mol)
1	C1-S2-C3-O4 64°; S2-C3-O4-C5 71°; C3-O4-C5-C6 -161°; O4-C5-C7-C8 -138°; C5-C7-C8-C9 -56°	0.00
2	C1-S2-C3-O4 -167°; S2-C3-O4-C5 73°; C3-O4-C5-C6 -112°; O4-C5-C7-C8 -70°; C5-C7-C8-C9 68°	0.57
3	C1-S2-C3-O4 -168°; S2-C3-O4-C5 76°; C3-O4-C5-C6 -107°; O4-C5-C7-C8 -76°; C5-C7-C8-C9 -63°	0.64
4	C1-S2-C3-O4 -62°; S2-C3-O4-C5 164°; C3-O4-C5-C6 -90°; O4-C5-C7-C8 -133°; C5-C7-C8-C9 -57°	0.94
5	C1-S2-C3-O4 -165°; S2-C3-O4-C5 79°; C3-O4-C5-C6 -150°; O4-C5-C7-C8 -172°; C5-C7-C8-C9 43°	1.72

CO/C(O)=C\C(=O)CC(N)=O:

conformer	shape	energy above the lowest (kcal/mol)
1	C1-O2-C3-O4 -34°; O2-C3-O4-H15 176°; C3-C5-C6-O7 -171°; C5-C6-C8-C9 -85°; C6-C8-C9-N10 -59°	0.00
2	C1-O2-C3-O4 -5°; O2-C3-O4-H15 180°; C3-C5-C6-O7 177°; C5-C6-C8-C9 -171°; C6-C8-C9-N10 -19°; hydrogen bond N10-H···O7 1.90 Å	0.25
3	C1-O2-C3-O4 -65°; O2-C3-O4-H15 -17°; C3-C5-C6-O7 -170°; C5-C6-C8-C9 -98°; C6-C8-C9-N10 -59°; hydrogen bond N10-H···O7 2.27 Å	2.09
4	C1-O2-C3-O4 -39°; O2-C3-O4-H15 174°; C3-C5-C6-O7 -179°; C5-C6-C8-C9 -63°; C6-C8-C9-N10 169°	2.22

CCc1cn[nH]c1/C=C/[C@H]1C[C@H]2SCC[C@H](/C=N/O)[C@]2(CN)CN1:

conformer	shape	energy above the lowest (kcal/mol)
1	C1-C2-C3-C4 -98°; N6-C7-C8-C9 9°; C8-C9-C10-C11 119°; C15-C16-C17-N18 -19°; C17-N18-O19-H44 -179°; C9 on C10 equatorial; S13 on C12 equatorial; C16 on C20 equatorial; C21 on C20 axial; C11 on C12 equatorial; C17 on C16 axial; C21 on C20 axial; C23 on C20 equatorial	0.00
2	C1-C2-C3-C4 96°; N6-C7-C8-C9 -172°; C8-C9-C10-C11 118°; C15-C16-C17-N18 -15°; C17-N18-O19-H44 -180°; C9 on C10 equatorial; S13 on C12 equatorial; C16 on C20 equatorial; C21 on C20 axial; C11 on C12 equatorial; C17 on C16 axial; C21 on C20 axial; C23 on C20 equatorial	1.21
3	C1-C2-C3-C4 -95°; N6-C7-C8-C9 3°; C8-C9-C10-C11 -138°; C15-C16-C17-N18 116°; C17-N18-O19-H44 180°; C9 on C10 equatorial; S13 on C12 equatorial; C16 on C20 equatorial; C21 on C20 axial; C11 on C12 equatorial; C17 on C16 axial; C21 on C20 axial; C23 on C20 equatorial	2.14
4	C1-C2-C3-C4 -94°; N6-C7-C8-C9 -7°; C8-C9-C10-C11 -139°; C15-C16-C17-N18 -16°; C17-N18-O19-H44 -178°; C9 on C10 equatorial; S13 on C12 equatorial; C16 on C20 equatorial; C21 on C20 axial; C11 on C12 equatorial; C17 on C16 axial; C21 on C20 axial; C23 on C20 equatorial	2.36
5	C1-C2-C3-C4 -103°; N6-C7-C8-C9 -176°; C8-C9-C10-C11 6°; C15-C16-C17-N18 -16°; C17-N18-O19-H44 -179°; C9 on C10 equatorial; S13 on C12 equatorial; C16 on C20 equatorial; C21 on C20 axial; C11 on C12 equatorial; C17 on C16 axial; C21 on C20 axial; C23 on C20 equatorial	2.71